**Bonds broken and formed (calculated, gas phase, 298.15 K, bond dissociation enthalpies in kcal/mol, machine-learned potential, ±0.5 kcal/mol)**

CCCSSC + [H][H] -> CSSC + CC
Broken: C-C in CCCSSC 83.6, H-H in [H][H] 104.1
Formed: C-H in CSSC 95.2, C-H in CC 101.0
ΔH = 187.7 - 196.2 = -8.5 kcal/mol

NCc1ncccc1C(F)(F)F + O -> NCO + FC(F)(F)c1cccnc1
Broken: C-C in NCc1ncccc1C(F)(F)F 92.2, O-H in O 118.6
Formed: C-O in NCO 92.4, C-H in FC(F)(F)c1cccnc1 108.0
ΔH = 210.8 - 200.4 = 10.4 kcal/mol

CC(=O)OCCCF + F -> CF + O=COCCCF
Broken: C-C in CC(=O)OCCCF 94.3, F-H in F 136.3
Formed: C-F in CF 110.3, C-H in O=COCCCF 99.1
ΔH = 230.6 - 209.4 = 21.2 kcal/mol

NCCOc1cccc(F)c1 + [H][H] -> CCOc1cccc(F)c1 + N
Broken: C-N in NCCOc1cccc(F)c1 87.3, H-H in [H][H] 104.1
Formed: C-H in CCOc1cccc(F)c1 102.9, N-H in N 107.2
ΔH = 191.4 - 210.1 = -18.7 kcal/mol

CSCC=CC(=O)CCl + F -> O=C(C=CCF)CCl + CS
Broken: C-S in CSCC=CC(=O)CCl 56.0, F-H in F 136.3
Formed: C-F in O=C(C=CCF)CCl 93.7, S-H in CS 86.1
ΔH = 192.3 - 179.8 = 12.5 kcal/mol